## Bonds broken and formed (calculated, gas phase, 298.15 K, bond dissociation enthalpies in kJ/mol, ±2 kJ/mol)

N#CCC(=O)C=CCN + hydrogen sulfide (S) → N#CCC(=O)C=CCS + ammonia (N); broken C-N in N#CCC(=O)C=CCN 284.8, S-H in hydrogen sulfide (S) 380.5; formed C-S in N#CCC(=O)C=CCS 235.7, N-H in ammonia (N) 448.6; ΔH 665.3 - 684.3 = -19.0 kJ/mol